**Electron affinities of radicals, calculated (isolated molecules, 298.15 K, from a machine-learned potential, ±1.9 kJ/mol)**

radical           anion              electron affinity (kJ/mol)
[C]#CC(C)(C)CC=C  [C-]#CC(C)(C)CC=C  292.2